Acidities (calculated, isolated molecules, 298.15 K, ±2 kJ/mol)

COCC(=O)CC(=O)N=[N+]=[N-]

ion formed: atom | deprotonation enthalpy (kJ/mol)
COCC(=O)[CH-]C(=O)N=[N+]=[N-]: C | 1380
CO[CH-]C(=O)CC(=O)N=[N+]=[N-]: C | 1487

CS(=O)C(CC=O)CCc1ccccc1

CS(=O)C([CH-]C=O)CCc1ccccc1: C | 1425
CS(=O)[C-](CC=O)CCc1ccccc1: C | 1526
[CH2-]S(=O)C(CC=O)CCc1ccccc1: C | 1528